## Electron affinities of radicals, computed (isolated molecules, 298.15 K, ±0.5 kcal/mol)

radical: anion | electron affinity (kcal/mol)
FC(F)(F)C=C[S]: FC(F)(F)C=C[S-] | 67.2
[O]B(O)CCCCl: [O-]B(O)CCCCl | 77.3
[CH2]S(=O)c1nccc(F)n1: [CH2-]S(=O)c1nccc(F)n1 | 49.3
COCC([CH]C=O)CCCO: COCC([CH-]C=O)CCCO | 48.9
COCC(CC=O)CCC[O]: COCC(CC=O)CCC[O-] | 51.6
[O]Cc1noc(F)n1: [O-]Cc1noc(F)n1 | 58.6
CCc1ccc(OC)c(C([O])=O)c1: CCc1ccc(OC)c(C(=O)[O-])c1 | 81.0
[NH]C(=O)N1CCC(Cl)CC1=O: [NH-]C(=O)N1CCC(Cl)CC1=O | 71.2